## Conformers, computed (gas phase, atoms numbered as in the SMILES, hydrogens last, ±0.1 kcal/mol)

### C=CCc1ccnc(C(=O)O)n1

conformer: shape | relative energy (kcal/mol)
1: C1-C2-C3-C4 118°; C2-C3-C4-C5 -75°; N7-C8-C9-O10 180°; C8-C9-O11-H20 0°; hydrogen bond O11-H···N7 1.97 Å | 0.00
2: C1-C2-C3-C4 119°; C2-C3-C4-C5 -76°; N7-C8-C9-O10 0°; C8-C9-O11-H20 0°; hydrogen bond O11-H···N12 1.97 Å | 0.43
3: C1-C2-C3-C4 -3°; C2-C3-C4-C5 -79°; N7-C8-C9-O10 -179°; C8-C9-O11-H20 0°; hydrogen bond O11-H···N7 1.97 Å | 0.57
4: C1-C2-C3-C4 -111°; C2-C3-C4-C5 -87°; N7-C8-C9-O10 -179°; C8-C9-O11-H20 0°; hydrogen bond O11-H···N7 1.97 Å | 0.58
5: C1-C2-C3-C4 -1°; C2-C3-C4-C5 -86°; N7-C8-C9-O10 1°; C8-C9-O11-H20 -1°; hydrogen bond O11-H···N12 1.97 Å | 0.63

### C=C(C)[C@](O)(C#N)CN

1: C1-C2-C4-O5 140°; C2-C4-O5-H15 157°; C2-C4-C8-N9 -170°; C4-C8-N9-H18 -81°; hydrogen bond O5-H···N9 2.09 Å | 0.00
2: C1-C2-C4-O5 -130°; C2-C4-O5-H15 163°; C2-C4-C8-N9 -172°; C4-C8-N9-H18 -81°; hydrogen bond O5-H···N9 2.09 Å | 0.80
3: C1-C2-C4-O5 -7°; C2-C4-O5-H15 89°; C2-C4-C8-N9 -72°; C4-C8-N9-H18 -162°; hydrogen bond O5-H···N9 2.07 Å | 1.43
4: C1-C2-C4-O5 119°; C2-C4-O5-H15 -60°; C2-C4-C8-N9 179°; C4-C8-N9-H18 -64° | 2.11
5: C1-C2-C4-O5 123°; C2-C4-O5-H15 -58°; C2-C4-C8-N9 61°; C4-C8-N9-H18 65° | 2.39

### CO[C@H]1[C@H]2CCCCC[C@H]2[C@@H]2CN[C@H]21

1: C1-O2-C3-C4 175° | 0.00
2: C1-O2-C3-C4 175° | 1.82
3: C1-O2-C3-C4 166° | 2.90
4: C1-O2-C3-C4 166° | 5.34